Computed tautomeric equilibria (gas phase, 298.15 K, machine-learned potential, ±0.02 eV)

tautomer A	tautomer B	ΔH (A to B) (eV)	ΔG (A to B) (eV)	B at equilibrium (%)
CC(=O)Oc1cccc(NCS)c1	C=C(O)Oc1cccc(NCS)c1	1.133	1.148	<1
ONc1c[nH]nc1SCc1ccccc1	ONc1cn[nH]c1SCc1ccccc1	-0.048	-0.056	90
C=Cc1ccc(OC)[nH]1	CC=C1C=CC(OC)=N1	-0.124	-0.117	99